Computed vibrations (gas phase, harmonic)

**O=C(Oc1ncns1)[C@@]12CCOC[C@H]1CCCO2, C11H14N2O4S**

Harmonic vibrations (cm^-1): 8, 37, 93, 97, 126, 142, 182, 196, 231, 282, 308, 336, 361, 368, 381, 384, 416, 445, 484, 536, 553, 565, 576, 626, 643, 652, 716, 761, 780, 828, 864, 871, 886, 894, 904, 928, 930, 948, 976, 1007, 1036, 1062, 1090, 1126, 1135, 1148, 1156, 1157, 1206, 1215, 1222, 1230, 1234, 1251, 1260, 1312, 1314, 1321, 1328, 1336, 1359, 1379, 1386, 1395, 1403, 1414, 1424, 1431, 1485, 1487, 1506, 1509, 1518, 1521, 1551, 1799, 2970, 2984, 3016, 3037, 3041, 3053, 3067, 3089, 3105, 3108, 3119, 3121, 3125, 3232
Zero-point energy: 160.3 kcal/mol
Entropy at 298.15 K (vibrations below 60 cm^-1 counted as 60): 508.1 J/(mol K)
Rotational constants (GHz): 0.653, 0.279, 0.261

**COC/N=C(/Cc1ccc(N)cc1)OC, C11H16N2O2**

Harmonic vibrations (cm^-1): 21, 34, 53, 60, 96, 104, 148, 152, 201, 208, 224, 276, 287, 312, 345, 366, 397, 416, 441, 488, 516, 540, 607, 633, 655, 713, 726, 806, 820, 834, 847, 862, 937, 962, 975, 981, 1034, 1058, 1077, 1096, 1123, 1145, 1172, 1180, 1182, 1189, 1201, 1220, 1227, 1232, 1300, 1306, 1311, 1321, 1354, 1369, 1412, 1473, 1473, 1478, 1487, 1490, 1496, 1512, 1517, 1523, 1559, 1633, 1658, 1676, 1736, 2973, 2997, 3043, 3061, 3078, 3084, 3113, 3124, 3142, 3160, 3162, 3170, 3180, 3186, 3566, 3669
Zero-point energy: 164.4 kcal/mol
Entropy at 298.15 K (vibrations below 60 cm^-1 counted as 60): 527.9 J/(mol K)
Rotational constants (GHz): 1.198, 0.270, 0.245

**O=CCC(=S)c1ccc([N+](=O)[O-])cc1, C9H7NO3S**

Harmonic vibrations (cm^-1): 34, 52, 67, 76, 80, 151, 196, 236, 268, 298, 399, 401, 418, 480, 500, 533, 577, 627, 646, 702, 735, 771, 855, 860, 864, 885, 925, 997, 1006, 1031, 1032, 1069, 1126, 1133, 1180, 1204, 1213, 1269, 1311, 1337, 1350, 1385, 1402, 1438, 1480, 1531, 1586, 1641, 1649, 1778, 2956, 3075, 3145, 3207, 3209, 3237, 3238
Zero-point energy: 92.7 kcal/mol
Entropy at 298.15 K (vibrations below 60 cm^-1 counted as 60): 475.1 J/(mol K)
Rotational constants (GHz): 1.219, 0.319, 0.259

**CCc1cccc(C[Si](C)(C)C)c1, C12H20Si**

Harmonic vibrations (cm^-1): 23, 27, 47, 69, 132, 149, 158, 164, 172, 176, 204, 210, 219, 226, 276, 297, 318, 400, 454, 510, 558, 596, 632, 670, 677, 688, 706, 711, 717, 745, 770, 790, 808, 818, 864, 872, 879, 906, 912, 917, 989, 999, 1017, 1069, 1092, 1105, 1136, 1173, 1188, 1193, 1272, 1279, 1286, 1287, 1294, 1334, 1344, 1362, 1410, 1453, 1457, 1461, 1461, 1470, 1470, 1477, 1478, 1495, 1503, 1513, 1525, 1633, 1653, 3024, 3026, 3026, 3026, 3035, 3042, 3078, 3083, 3105, 3107, 3109, 3110, 3111, 3114, 3114, 3118, 3147, 3168, 3175, 3195
Zero-point energy: 179.1 kcal/mol
Entropy at 298.15 K (vibrations below 60 cm^-1 counted as 60): 534.3 J/(mol K)
Rotational constants (GHz): 1.133, 0.405, 0.347

**O=C1C[C@@H](C2CC2)CN1, C7H11NO**

Harmonic vibrations (cm^-1): 74, 89, 155, 177, 274, 359, 412, 484, 514, 552, 625, 698, 785, 834, 847, 892, 910, 919, 947, 997, 1051, 1067, 1071, 1078, 1126, 1138, 1160, 1202, 1204, 1224, 1254, 1269, 1285, 1330, 1346, 1358, 1446, 1455, 1474, 1474, 1520, 1537, 1793, 3009, 3034, 3051, 3098, 3137, 3142, 3146, 3150, 3230, 3243, 3646
Zero-point energy: 109.1 kcal/mol
Entropy at 298.15 K (vibrations below 60 cm^-1 counted as 60): 377.7 J/(mol K)
Rotational constants (GHz): 4.476, 0.928, 0.804

**COCNC(=O)CCc1ccccc1, C11H15NO2**

Harmonic vibrations (cm^-1): 15, 36, 38, 76, 85, 122, 130, 183, 221, 274, 324, 358, 388, 409, 412, 480, 502, 558, 598, 622, 629, 713, 725, 767, 783, 860, 864, 920, 947, 960, 985, 990, 1006, 1016, 1019, 1050, 1090, 1100, 1117, 1164, 1171, 1175, 1185, 1199, 1219, 1232, 1238, 1273, 1332, 1350, 1357, 1368, 1381, 1429, 1480, 1484, 1488, 1497, 1497, 1498, 1515, 1533, 1552, 1632, 1654, 1749, 3021, 3048, 3057, 3060, 3086, 3104, 3114, 3135, 3148, 3163, 3176, 3186, 3194, 3206, 3656
Zero-point energy: 154.9 kcal/mol
Entropy at 298.15 K (vibrations below 60 cm^-1 counted as 60): 494.1 J/(mol K)
Rotational constants (GHz): 1.207, 0.397, 0.347